Calculated conformers of CO[C@@]12CCCCC[C@H]1C2 (gas phase, atoms numbered as in the SMILES, hydrogens last, ±0.1 kcal/mol)

{"conformer": "1", "shape": "C1-O2-C3-C4 80°", "energy_above_the_lowest_kcal_per_mol": 0.00}
{"conformer": "2", "shape": "C1-O2-C3-C4 83°", "energy_above_the_lowest_kcal_per_mol": 0.53}